**Electron affinities of radicals (computed, gas phase, 298.15 K, ±0.5 kcal/mol)**

radical: anion; electron affinity (kcal/mol)
[C]#Cc1ccccc1O: [C-]#Cc1ccccc1O; 79.1
C#Cc1ccccc1[O]: C#Cc1ccccc1[O-]; 58.4
FC(F)(F)OC1=C[N]C=C1: FC(F)(F)Oc1cc[n-]c1; 58.5
COCCC([O])(C#N)OC: COCCC([O-])(C#N)OC; 81.5
[NH]C(=O)C(N)C(=O)NCBr: [NH-]C(=O)C(N)C(=O)NCBr; 81.9
N[C](C(N)=O)C(=O)NCBr: NC(=O)[C-](N)C(=O)NCBr; 53.8
NC(=O)C(N)C(=O)[N]CBr: NC(=O)C(N)C(=O)[N-]CBr; 90.3
CC(C)c1ccnc(C([O])=O)c1: CC(C)c1ccnc(C(=O)[O-])c1; 80.8